A distorted molecule: calculated positions (Å) and forces (eV/Å, ±0.009); atoms in the order of the SMILES, hydrogens last

**CC(C)(C)COC(=N)CC(N)=O**

Energy above the relaxed shape: 0.971 eV

28
positions, forces
C -1.734 2.473 -0.842 -0.006 0.022 0.009
C -0.781 1.593 -0.035 -0.352 -0.233 -0.086
C -1.530 0.975 1.144 -0.017 0.032 0.010
C 0.388 2.431 0.473 0.100 -0.013 -0.031
C -0.280 0.508 -0.973 -2.527 -2.056 -1.008
O 0.590 -0.368 -0.242 -0.424 0.216 -0.259
C 1.159 -1.366 -0.954 0.103 -0.107 -0.041
N 0.944 -1.487 -2.196 0.006 0.023 -0.029
C 2.009 -2.236 -0.071 -0.039 -0.009 0.015
C 1.234 -3.180 0.845 -0.014 -0.009 0.012
N 0.106 -2.675 1.397 0.031 0.019 -0.017
O 1.639 -4.303 1.067 -0.001 0.002 -0.008
H -2.111 3.286 -0.221 0.013 0.003 0.003
H -2.588 1.900 -1.205 0.030 -0.006 0.012
H -1.227 2.913 -1.702 -0.006 -0.005 -0.001
H -2.337 0.326 0.798 0.024 0.010 -0.019
H -1.969 1.758 1.763 0.008 0.005 0.005
H -0.859 0.394 1.775 0.011 -0.008 0.008
H 0.028 3.225 1.128 -0.019 -0.014 -0.021
H 0.923 2.895 -0.358 0.001 0.002 0.011
H 1.093 1.821 1.034 0.002 0.000 -0.003
H 0.272 0.931 -1.812 -0.219 -0.221 -0.147
H -1.355 -0.256 -1.500 3.293 2.362 1.575
H 1.446 -2.289 -2.560 0.011 -0.021 0.004
H 2.663 -2.858 -0.673 0.004 0.004 -0.005
H 2.625 -1.599 0.565 0.011 0.011 0.006
H -0.413 -3.257 2.027 -0.007 -0.010 0.006
H -0.186 -1.734 1.208 -0.014 0.000 0.000